Conformers of O=C(C[C@H]1COCCC[C@H]1O)[C@@H]1CCO[C@@H]2CCC[C@H]2C1 (calculated, isolated molecules, atoms numbered as in the SMILES, hydrogens last, ±0.4 kJ/mol)

| conformer | shape | ΔE (kJ/mol) |
| --- | --- | --- |
| 1 | O1-C2-C3-C4 19°; C2-C3-C4-C5 60°; C9-C10-O11-H34 66°; O1-C2-C12-C13 -95°; hydrogen bond O11-H···O6 2.07 Å | 0.00 |
| 2 | O1-C2-C3-C4 -1°; C2-C3-C4-C5 -65°; C9-C10-O11-H34 172°; O1-C2-C12-C13 43°; hydrogen bond O11-H···O1 1.86 Å | 6.31 |
| 3 | O1-C2-C3-C4 -96°; C2-C3-C4-C5 56°; C9-C10-O11-H34 66°; O1-C2-C12-C13 159°; hydrogen bond O11-H···O6 2.08 Å | 7.78 |
| 4 | O1-C2-C3-C4 -44°; C2-C3-C4-C5 163°; C9-C10-O11-H34 -180°; O1-C2-C12-C13 17° | 9.82 |
| 5 | O1-C2-C3-C4 -46°; C2-C3-C4-C5 166°; C9-C10-O11-H34 -173°; O1-C2-C12-C13 19° | 13.54 |